Reaction enthalpies from bond strengths (computed, isolated molecules, 298.15 K, bond dissociation enthalpies in kJ/mol, machine-learned potential, ±2 kJ/mol)

N#Cc1cccc(C(=O)CCl)c1 + ClCl (chlorine) → N#Cc1cccc(Cl)c1 + O=C(Cl)CCl
Broken: C-C in N#Cc1cccc(C(=O)CCl)c1 405.0, Cl-Cl in ClCl (chlorine) 242.0
Formed: C-Cl in N#Cc1cccc(Cl)c1 402.9, C-Cl in O=C(Cl)CCl 344.6
ΔH = 647.0 - 747.5 = -100.5 kJ/mol